# Computed bonds broken and formed (gas phase, 298.15 K, bond dissociation enthalpies in kJ/mol, from a machine-learned potential, ±1.9 kJ/mol)

C#CCCC(O)Br + Cl -> C#CCl + CCC(O)Br: ΔH 72.9 kJ/mol
  broken: C-C in C#CCCC(O)Br 525.6, Cl-H in Cl 431.1
  formed: C-Cl in C#CCl 458.6, C-H in CCC(O)Br 425.2